**Computed bond dissociation enthalpy by substituent (gas phase, 298.15 K, machine-learned potential, ±0.5 kcal/mol)**

substituent    molecule              product                        bond dissociation enthalpy (kcal/mol)
carbamoyl      NC(=O)CNC(=O)C(N)Cl   [NH]C(Cl)C(=O)NCC(N)=O + [H]   104.5
bromo          NC(Cl)C(=O)NCBr       [NH]C(Cl)C(=O)NCBr + [H]       104.2
chloro         NC(Cl)C(=O)NCCl       [NH]C(Cl)C(=O)NCCl + [H]       106.3
acetamido      CC(=O)NCNC(=O)C(N)Cl  CC(=O)NCNC(=O)C([NH])Cl + [H]  105.5
dimethylamino  CN(C)CNC(=O)C(N)Cl    CN(C)CNC(=O)C([NH])Cl + [H]    105.5